**Reaction enthalpies from bond strengths, calculated (gas phase, 298.15 K, bond dissociation enthalpies in kJ/mol, machine-learned potential, ±1.9 kJ/mol)**

C#CCOC=O + ClCl -> C#CCCl + O=COCl
Broken: C-O in C#CCOC=O 321.3, Cl-Cl in ClCl 242.0
Formed: C-Cl in C#CCCl 291.3, O-Cl in O=COCl 207.0
ΔH = 563.3 - 498.3 = 65.0 kJ/mol